**Heats of reaction, computed (isolated molecules, 298.15 K, from a machine-learned potential, ±0.5 kcal/mol)**

| reaction | type | reaction enthalpy (kcal/mol) |
| --- | --- | --- |
| CBS + chlorine, ClCl -> SBCCl + hydrogen chloride, Cl | chlorination of a saturated carbon | -27.0 |
| CBS(C)(=O)=O + chlorine, ClCl -> CBS(=O)(=O)CCl + hydrogen chloride, Cl | chlorination of a saturated carbon | -23.6 |
| CBS(C)(=O)=O + chlorine, ClCl -> CS(=O)(=O)BCCl + hydrogen chloride, Cl | chlorination of a saturated carbon | -22.7 |
| CBSC + chlorine, ClCl -> CBSCCl + hydrogen chloride, Cl | chlorination of a saturated carbon | -25.9 |
| CB[N+](=O)[O-] + chlorine, ClCl -> O=[N+]([O-])BCCl + hydrogen chloride, Cl | chlorination of a saturated carbon | -21.8 |
| CB[SiH3] + chlorine, ClCl -> [SiH3]BCCl + hydrogen chloride, Cl | chlorination of a saturated carbon | -27.8 |